Computed electron affinities of radicals (isolated molecules, 298.15 K, from a machine-learned potential, ±0.6 kcal/mol)

radical	anion	electron affinity (kcal/mol)
COc1ccc(-c2ccc([CH]C(C)=O)s2)cc1	COc1ccc(-c2ccc([CH-]C(C)=O)s2)cc1	47.4
[CH2]C(=O)Cc1ccc(-c2ccc(OC)cc2)s1	[CH2-]C(=O)Cc1ccc(-c2ccc(OC)cc2)s1	48.8